Conformers (calculated, isolated molecules, atoms numbered as in the SMILES, hydrogens last, ±0.4 kJ/mol)

**C#C[C@H](O)C[C@H]1CO1**

conformer: shape, energy above the lowest (kJ/mol)
1: C2-C3-O4-H11 50°; C2-C3-C5-C6 -63°; C3-C5-C6-C7 -142°, 0.00
2: C2-C3-O4-H11 -162°; C2-C3-C5-C6 -170°; C3-C5-C6-C7 -131°; hydrogen bond O4-H···O8 2.01 Å, 0.19
3: C2-C3-O4-H11 49°; C2-C3-C5-C6 59°; C3-C5-C6-C7 93°, 2.93
4: C2-C3-O4-H11 48°; C2-C3-C5-C6 -164°; C3-C5-C6-C7 -23°, 3.14
5: C2-C3-O4-H11 -45°; C2-C3-C5-C6 -176°; C3-C5-C6-C7 94°, 4.23

**C#C[C@H](O)C[C@@H]1CO1**

1: C2-C3-O4-H11 -80°; C2-C3-C5-C6 56°; C3-C5-C6-C7 132°; hydrogen bond O4-H···O8 2.06 Å, 0.00
2: C2-C3-O4-H11 54°; C2-C3-C5-C6 -176°; C3-C5-C6-C7 142°, 2.63
3: C2-C3-O4-H11 -42°; C2-C3-C5-C6 -175°; C3-C5-C6-C7 144°, 5.05
4: C2-C3-O4-H11 49°; C2-C3-C5-C6 61°; C3-C5-C6-C7 -95°, 6.15
5: C2-C3-O4-H11 48°; C2-C3-C5-C6 -176°; C3-C5-C6-C7 -94°, 6.82

**C#C[C@H](O)CC=O**

1: C2-C3-O4-H10 172°; C2-C3-C5-C6 -177°; C3-C5-C6-O7 -3°; hydrogen bond O4-H···O7 2.16 Å, 0.00
2: C2-C3-O4-H10 -61°; C2-C3-C5-C6 67°; C3-C5-C6-O7 11°; hydrogen bond O4-H···O7 2.10 Å, 0.33
3: C2-C3-O4-H10 63°; C2-C3-C5-C6 -166°; C3-C5-C6-O7 21°, 6.67
4: C2-C3-O4-H10 47°; C2-C3-C5-C6 -71°; C3-C5-C6-O7 -8°, 6.88

**C#C[C@H](O)CCC#N**

1: C2-C3-O4-H11 54°; C2-C3-C5-C6 -180°; C3-C5-C6-C7 62°, 0.00
2: C2-C3-O4-H11 49°; C2-C3-C5-C6 61°; C3-C5-C6-C7 -179°, 1.24
3: C2-C3-O4-H11 54°; C2-C3-C5-C6 -61°; C3-C5-C6-C7 -62°, 2.74
4: C2-C3-O4-H11 46°; C2-C3-C5-C6 180°; C3-C5-C6-C7 178°, 3.34
5: C2-C3-O4-H11 47°; C2-C3-C5-C6 -62°; C3-C5-C6-C7 -179°, 5.64

**C#C[C@H](O)CCO**

1: C2-C3-O4-H10 46°; C2-C3-C5-C6 64°; C3-C5-C6-O7 76°; C5-C6-O7-H15 -51°; hydrogen bond O7-H···O4 2.04 Å, 0.00
2: C2-C3-O4-H10 50°; C2-C3-C5-C6 -179°; C3-C5-C6-O7 -75°; C5-C6-O7-H15 49°; hydrogen bond O7-H···O4 2.02 Å, 0.06
3: C2-C3-O4-H10 -74°; C2-C3-C5-C6 59°; C3-C5-C6-O7 60°; C5-C6-O7-H15 70°; hydrogen bond O4-H···O7 2.02 Å, 0.54
4: C2-C3-O4-H10 53°; C2-C3-C5-C6 -175°; C3-C5-C6-O7 64°; C5-C6-O7-H15 -173°, 3.67
5: C2-C3-O4-H10 52°; C2-C3-C5-C6 -62°; C3-C5-C6-O7 -62°; C5-C6-O7-H15 177°, 5.01

**C#C[C@H](O)CCl**

1: C2-C3-O4-H9 -62°; C2-C3-C5-Cl6 65°, 0.00
2: C2-C3-O4-H9 -177°; C2-C3-C5-Cl6 -178°, 0.38
3: C2-C3-O4-H9 -35°; C2-C3-C5-Cl6 -65°, 4.26
4: C2-C3-O4-H9 57°; C2-C3-C5-Cl6 -171°, 5.79
5: C2-C3-O4-H9 34°; C2-C3-C5-Cl6 57°, 8.71